Calculated isomers (isolated molecules, 298.15 K)

C3H6O4S (±1.5 kJ/mol):

isomer: enthalpy above the lowest of these (kJ/mol)
- C[S@](=O)[C@@H]1OCOO1: 0.0
- CS(=O)(=O)[C@H]1COO1: 9.8
- C[S@](=O)[C@H]1COOO1: 195.8

C3H8ClNSi (±0.7 kJ/mol):

- [SiH3][C@H]1N[C@@H]1CCl: 0.0
- [SiH3][C@H]1N[C@H]1CCl: 3.9

C6H10N2O2 (±1.9 kJ/mol):

- COC(=O)C[C@H](N)CC#N: 0.0
- CC(=O)N[C@H](C=O)/C=C\N: 14.9

C12H16N2O4 (±3 kJ/mol):

- COc1ccccc1C(=O)N[C@H]1CCO[C@@H]1NO: 0.0
- O=C[C@H]1CC[C@@]2(C#C[N+](=O)[O-])CCCCN[C@H]2O1: 384.1

C12H10ClNO4 (±1.2 kJ/mol):

- O=C(O)C[C@H]1C(=O)NC(=O)[C@@H]1c1ccc(Cl)cc1: 0.0
- O=C(O)C[C@H]1C(=O)NC(=O)[C@H]1c1ccc(Cl)cc1: 2.0

C10H10N2O (±2 kJ/mol):

- Cc1cccc2cc(C(N)=O)[nH]c12: 0.0
- CC(=O)Nc1ccc2cc[nH]c2c1: 41.4
- NCc1ccc2c(C=O)c[nH]c2c1: 107.8
- COc1nc(-c2ccccc2)c[nH]1: 120.9
- C=Cc1nc2ccc(CO)cc2[nH]1: 130.7
- Nc1coc(Cc2ccccc2)n1: 131.1
- CCOc1cccc2cncnc12: 139.5
- COC(=N)Cc1ccc(C#N)cc1: 151.6
- c1ccc(NCc2cnco2)cc1: 171.6
- c1ccc(CNc2cnco2)cc1: 175.7
- N#C/C=C/OCc1ccc(N)cc1: 204.5
- C#C[C@H](N)NC(=O)c1ccccc1: 240.2

C8H16N2O2 (±0.9 kJ/mol):

- C=C[C@H](OC)[C@@H]1CCO[C@H](N)N1: 0.0
- C=C[C@H](OC)[C@H]1CCO[C@@H](N)N1: 2.9
- C=C[C@H](OC)[C@@H]1CCO[C@@H](N)N1: 13.9
- C=C[C@H](OC)[C@H]1CCO[C@H](N)N1: 17.8

C13H12N4O2 (±1.2 kJ/mol):

- C#CC1(C(=O)[C@H]2N[C@@H]3COc4ncnnc4[C@@H]32)CC1: 0.0
- C#CC1(C(=O)[C@H]2N[C@H]3COc4ncnnc4[C@H]32)CC1: 4.3
- C#CC1(C(=O)[C@H]2N[C@@H]3COc4ncnnc4[C@H]32)CC1: 66.7
- C#CC1(C(=O)[C@H]2N[C@H]3COc4ncnnc4[C@@H]32)CC1: 74.1